Conformers, calculated (gas phase, atoms numbered as in the SMILES, hydrogens last, from a machine-learned potential, ±0.1 kcal/mol)

**NC(=O)[C@]12CCN[C@H]1CC[C@H](SCC#CC(F)(F)F)C2**

| conformer | shape | relative energy (kcal/mol) |
| --- | --- | --- |
| 1 | H21-N1-C2-O3 -7°; N1-C2-C4-C5 -68°; C10-C11-S12-C13 -179°; C11-S12-C13-C14 -48°; C2 on C4 equatorial; C5 on C4 axial; N7 on C8 equatorial; S12 on C11 equatorial | 0.00 |
| 2 | H21-N1-C2-O3 -8°; N1-C2-C4-C5 -68°; C10-C11-S12-C13 -178°; C11-S12-C13-C14 -46°; C2 on C4 equatorial; C5 on C4 axial; N7 on C8 equatorial; S12 on C11 equatorial | 0.02 |
| 3 | H21-N1-C2-O3 -170°; N1-C2-C4-C5 -69°; C10-C11-S12-C13 -179°; C11-S12-C13-C14 -48°; C2 on C4 equatorial; C5 on C4 axial; N7 on C8 equatorial; S12 on C11 equatorial | 0.08 |
| 4 | H21-N1-C2-O3 5°; N1-C2-C4-C5 -78°; C10-C11-S12-C13 165°; C11-S12-C13-C14 79°; C2 on C4 equatorial; C5 on C4 axial; N7 on C8 equatorial; S12 on C11 equatorial; hydrogen bond N7-H···O3 2.27 Å | 0.09 |
| 5 | H21-N1-C2-O3 170°; N1-C2-C4-C5 -89°; C10-C11-S12-C13 -71°; C11-S12-C13-C14 -83°; C2 on C4 equatorial; C5 on C4 axial; N7 on C8 equatorial; S12 on C11 equatorial; hydrogen bond N7-H···O3 2.20 Å | 0.62 |

**NC(=O)[C@]12CCN[C@H]1CC[C@@H](SCC#CC(F)(F)F)C2**

| conformer | shape | relative energy (kcal/mol) |
| --- | --- | --- |
| 1 | H21-N1-C2-O3 -174°; N1-C2-C4-C5 64°; C10-C11-S12-C13 -159°; C11-S12-C13-C14 67°; hydrogen bond N1-H···N7 2.18 Å | 0.00 |
| 2 | H21-N1-C2-O3 -4°; N1-C2-C4-C5 -62°; C10-C11-S12-C13 -60°; C11-S12-C13-C14 -54°; C2 on C4 axial; C5 on C4 equatorial; N7 on C8 axial; S12 on C11 equatorial | 1.11 |
| 3 | H21-N1-C2-O3 -177°; N1-C2-C4-C5 69°; C10-C11-S12-C13 -59°; C11-S12-C13-C14 87°; C2 on C4 equatorial; C5 on C4 axial; N7 on C8 equatorial; S12 on C11 axial; hydrogen bond N1-H···N7 1.99 Å | 1.16 |
| 4 | H21-N1-C2-O3 -177°; N1-C2-C4-C5 -54°; C10-C11-S12-C13 70°; C11-S12-C13-C14 82°; C2 on C4 axial; C5 on C4 equatorial; N7 on C8 axial; S12 on C11 equatorial | 1.24 |
| 5 | H21-N1-C2-O3 -175°; N1-C2-C4-C5 -65°; C10-C11-S12-C13 -141°; C11-S12-C13-C14 -60° | 3.83 |

**NC(=O)[C@]12CCN[C@@H]1CC[C@H](SCC#CC(F)(F)F)C2**

| conformer | shape | relative energy (kcal/mol) |
| --- | --- | --- |
| 1 | H21-N1-C2-O3 167°; N1-C2-C4-C5 91°; C10-C11-S12-C13 180°; C11-S12-C13-C14 -53°; C2 on C4 axial; C5 on C4 equatorial; N7 on C8 equatorial; S12 on C11 axial; hydrogen bond N1-H···N7 2.01 Å | 0.00 |
| 2 | H21-N1-C2-O3 2°; N1-C2-C4-C5 91°; C10-C11-S12-C13 179°; C11-S12-C13-C14 -164°; C2 on C4 axial; C5 on C4 equatorial; N7 on C8 equatorial; S12 on C11 axial; hydrogen bond N1-H···N7 2.02 Å | 2.28 |
| 3 | H21-N1-C2-O3 171°; N1-C2-C4-C5 86°; C10-C11-S12-C13 63°; C11-S12-C13-C14 54°; C2 on C4 axial; C5 on C4 equatorial; N7 on C8 equatorial; S12 on C11 axial; hydrogen bond N1-H···N7 2.00 Å | 3.20 |
| 4 | H21-N1-C2-O3 -2°; N1-C2-C4-C5 70°; C10-C11-S12-C13 -59°; C11-S12-C13-C14 88°; hydrogen bond N1-H···N7 2.00 Å | 3.39 |
| 5 | H21-N1-C2-O3 -1°; N1-C2-C4-C5 72°; C10-C11-S12-C13 -179°; C11-S12-C13-C14 -56°; hydrogen bond N1-H···N7 1.99 Å | 4.91 |

**NC(=O)[C@]12CCN[C@@H]1CC[C@@H](SCC#CC(F)(F)F)C2**

| conformer | shape | relative energy (kcal/mol) |
| --- | --- | --- |
| 1 | H21-N1-C2-O3 -176°; N1-C2-C4-C5 73°; C10-C11-S12-C13 -173°; C11-S12-C13-C14 -90°; C2 on C4 axial; C5 on C4 equatorial; N7 on C8 equatorial; S12 on C11 equatorial; hydrogen bond N1-H···N7 1.97 Å | 0.00 |
| 2 | H21-N1-C2-O3 -3°; N1-C2-C4-C5 72°; C10-C11-S12-C13 -164°; C11-S12-C13-C14 177°; C2 on C4 axial; C5 on C4 equatorial; N7 on C8 equatorial; S12 on C11 equatorial; hydrogen bond N1-H···N7 1.97 Å | 0.97 |
| 3 | H21-N1-C2-O3 -176°; N1-C2-C4-C5 74°; C10-C11-S12-C13 -169°; C11-S12-C13-C14 165°; C2 on C4 axial; C5 on C4 equatorial; N7 on C8 equatorial; S12 on C11 equatorial; hydrogen bond N1-H···N7 1.98 Å | 0.97 |
| 4 | H21-N1-C2-O3 -3°; N1-C2-C4-C5 72°; C10-C11-S12-C13 -161°; C11-S12-C13-C14 -140°; C2 on C4 axial; C5 on C4 equatorial; N7 on C8 equatorial; S12 on C11 equatorial; hydrogen bond N1-H···N7 1.97 Å | 1.42 |
| 5 | H21-N1-C2-O3 -4°; N1-C2-C4-C5 71°; C10-C11-S12-C13 -75°; C11-S12-C13-C14 177°; C2 on C4 axial; C5 on C4 equatorial; N7 on C8 equatorial; S12 on C11 equatorial; hydrogen bond N1-H···N7 1.97 Å | 2.15 |

**CSc1cc(CO)cc2nnoc12**

| conformer | shape | relative energy (kcal/mol) |
| --- | --- | --- |
| 1 | C1-S2-C3-C4 -134°; C4-C5-C6-O7 -48°; C5-C6-O7-H20 -59° | 0.00 |
| 2 | C1-S2-C3-C4 135°; C4-C5-C6-O7 -55°; C5-C6-O7-H20 -59° | 0.04 |
| 3 | C1-S2-C3-C4 137°; C4-C5-C6-O7 -156°; C5-C6-O7-H20 65° | 0.17 |
| 4 | C1-S2-C3-C4 -135°; C4-C5-C6-O7 177°; C5-C6-O7-H20 177° | 0.40 |
| 5 | C1-S2-C3-C4 -133°; C4-C5-C6-O7 49°; C5-C6-O7-H20 -171° | 0.85 |

**C=C[C@H]1CCC=C1NC(C)=O**

| conformer | shape | relative energy (kcal/mol) |
| --- | --- | --- |
| 1 | C1-C2-C3-C4 131°; C6-C7-N8-C9 0°; C7-N8-C9-C10 176° | 0.00 |
| 2 | C1-C2-C3-C4 -104°; C6-C7-N8-C9 1°; C7-N8-C9-C10 175° | 1.47 |
| 3 | C1-C2-C3-C4 130°; C6-C7-N8-C9 -9°; C7-N8-C9-C10 -3° | 2.40 |
| 4 | C1-C2-C3-C4 129°; C6-C7-N8-C9 -16°; C7-N8-C9-C10 -4° | 3.39 |
| 5 | C1-C2-C3-C4 0°; C6-C7-N8-C9 0°; C7-N8-C9-C10 175° | 3.42 |